# Reaction energies (calculated, gas phase, 298.15 K, machine-learned potential, ±0.9 kcal/mol)

| reaction | type | reaction enthalpy (kcal/mol) |
| --- | --- | --- |
| CC(=O)Nc1cc(Cl)c(C(F)(F)F)[nH]1 + hydrogen chloride, Cl → CC(=O)Nc1ccc(C(F)(F)F)[nH]1 + chlorine, ClCl | reverse of the chlorination of the aromatic ring | 25.1 |
| C[Si](C)(C)CC(=O)c1ccc(N)c([N+](=O)[O-])c1 + water, O → C[Si](C)(C)CC(=O)c1ccc(N)cc1 + nitric acid, O[N+](=O)[O-] | reverse of the nitration of the aromatic ring with nitric acid | 32.8 |